# Geometry, computed (gas phase, Å, at the energy minimum)

## O=C1OC[C@@H](S)[C@H]1c1cccs1, C8H8O2S2

Rotational constants (GHz): 0.980, 0.662, 0.488

20
O=C1OC[C@@H](S)[C@H]1c1cccs1
O 0.275 -1.022 -2.873
C -0.238 -0.314 -2.063
O -1.586 -0.215 -1.927
C -1.919 0.717 -0.885
C -0.683 1.592 -0.733
S -0.621 2.533 0.797
C 0.446 0.590 -1.037
C 0.875 -0.239 0.137
C 0.279 -1.361 0.649
C 0.944 -1.861 1.801
C 2.034 -1.111 2.138
S 2.253 0.200 1.063
H -2.130 0.167 0.033
H -2.801 1.268 -1.193
H -0.685 2.348 -1.520
H -0.522 1.475 1.613
H 1.307 1.066 -1.499
H -0.586 -1.830 0.201
H 0.635 -2.740 2.345
H 2.721 -1.263 2.953

## O=C1OC[C@@H]([N+](=O)[O-])[C@H]1CCO, C6H9NO5

Rotational constants (GHz): 1.134, 0.900, 0.635

21
O=C1OC[C@@H]([N+](=O)[O-])[C@H]1CCO
O -1.655 -2.007 -1.418
C -0.682 -1.731 -0.787
O 0.400 -2.546 -0.709
C 1.436 -1.943 0.065
C 1.061 -0.473 0.243
N 1.677 0.359 -0.841
O 2.178 1.425 -0.515
O 1.603 -0.070 -1.981
C -0.454 -0.501 0.075
C -1.153 0.745 -0.440
C -1.058 1.901 0.534
O -1.549 1.443 1.790
H 2.375 -2.076 -0.463
H 1.484 -2.431 1.038
H 1.403 -0.039 1.175
H -0.868 -0.744 1.058
H -2.197 0.484 -0.606
H -0.740 1.045 -1.405
H -0.024 2.242 0.629
H -1.659 2.734 0.162
H -1.576 2.183 2.397

## O=C1OC[C@@H]([N+](=O)[O-])[C@@H]1c1ccc(Cl)cc1, C10H8ClNO4

Rotational constants (GHz): 0.839, 0.273, 0.225

24
O=C1OC[C@@H]([N+](=O)[O-])[C@@H]1c1ccc(Cl)cc1
O -2.577 -0.784 1.335
C -1.481 -1.230 1.207
O -0.968 -2.166 2.051
C 0.358 -2.532 1.659
C 0.836 -1.361 0.804
N 1.879 -1.806 -0.172
O 3.021 -1.434 0.035
O 1.519 -2.524 -1.092
C -0.448 -0.901 0.134
C -0.446 0.513 -0.364
C -0.119 0.768 -1.694
C -0.048 2.071 -2.173
C -0.311 3.122 -1.306
Cl -0.234 4.747 -1.890
C -0.643 2.890 0.023
C -0.709 1.584 0.488
H 0.947 -2.680 2.558
H 0.324 -3.449 1.070
H 1.301 -0.577 1.394
H -0.648 -1.590 -0.692
H 0.083 -0.057 -2.365
H 0.203 2.270 -3.204
H -0.853 3.723 0.677
H -0.988 1.405 1.518

## O=C1OC[C@@H]([N+](=O)[O-])[C@H]1c1ccc(Cl)cc1, C10H8ClNO4

Rotational constants (GHz): 1.007, 0.281, 0.256

24
O=C1OC[C@@H]([N+](=O)[O-])[C@H]1c1ccc(Cl)cc1
O -2.890 0.521 0.183
C -2.079 0.003 0.884
O -2.399 -0.933 1.810
C -1.235 -1.430 2.470
C -0.030 -0.943 1.673
N 0.384 -1.961 0.659
O 1.578 -2.162 0.524
O -0.509 -2.492 0.015
C -0.583 0.295 0.958
C 0.087 0.692 -0.326
C -0.353 0.217 -1.560
C 0.318 0.563 -2.726
C 1.433 1.386 -2.653
Cl 2.267 1.821 -4.104
C 1.888 1.871 -1.434
C 1.207 1.521 -0.277
H -1.203 -1.026 3.481
H -1.303 -2.513 2.505
H 0.853 -0.752 2.272
H -0.494 1.120 1.672
H -1.226 -0.416 -1.620
H -0.022 0.202 -3.685
H 2.754 2.514 -1.397
H 1.555 1.900 0.676

## O=C1OC[C@@H]([SiH3])[C@@H]1Br, C4H7BrO2Si

Rotational constants (GHz): 1.727, 0.808, 0.677

15
O=C1OC[C@@H]([SiH3])[C@@H]1Br
O 1.561 -0.421 2.392
C 1.176 -0.080 1.316
O 1.768 -0.453 0.158
C 1.074 0.106 -0.968
C -0.333 0.432 -0.450
Si -1.501 -1.052 -0.546
C -0.026 0.795 0.988
Br 0.568 2.652 1.163
H 1.603 1.003 -1.290
H 1.099 -0.635 -1.764
H -0.779 1.261 -0.998
H -2.811 -0.667 0.009
H -0.938 -2.170 0.235
H -1.639 -1.446 -1.960
H -0.821 0.675 1.715

## O=C1OC[C@@H]([SiH3])[C@H]1F, C4H7FO2Si

Rotational constants (GHz): 3.424, 1.218, 0.999

15
O=C1OC[C@@H]([SiH3])[C@H]1F
O 2.891 1.465 -0.350
C 1.751 1.126 -0.259
O 0.706 1.972 -0.397
C -0.541 1.267 -0.255
C -0.202 -0.035 0.478
Si -1.406 -1.457 0.201
C 1.216 -0.281 0.020
F 1.233 -0.970 -1.188
H -1.217 1.909 0.301
H -0.942 1.092 -1.253
H -0.159 0.174 1.551
H -2.691 -1.088 0.825
H -0.875 -2.671 0.847
H -1.612 -1.683 -1.238
H 1.848 -0.819 0.720